**Computed effects of one substituent (isolated molecules, 298.15 K, machine-learned potential, ±2 kJ/mol)**

Bond dissociation enthalpy

substituent: molecule | product | bond dissociation enthalpy (kJ/mol)
phenyl: CC(=O)NCC(N)Cc1ccccc1 | CC(=O)NC[CH]N + [CH2]c1ccccc1 | 298
ethynyl: C#CCC(N)CNC(C)=O | C#C[CH2] + CC(=O)NC[CH]N | 302
amino: CC(=O)NCC(N)CN | CC(=O)NC[CH]N + [CH2]N | 322
acetyl: CC(=O)CC(N)CNC(C)=O | [CH2]C(C)=O + CC(=O)NC[CH]N | 327
isopropyl: CC(=O)NCC(N)CC(C)C | CC(=O)NC[CH]N + [CH2]C(C)C | 344
bromo: CC(=O)NCC(N)CBr | CC(=O)NC[CH]N + [CH2]Br | 346
acetoxy: CC(=O)NCC(N)COC(C)=O | CC(=O)NC[CH]N + [CH2]OC(C)=O | 348
trifluoromethyl: CC(=O)NCC(N)CC(F)(F)F | CC(=O)NC[CH]N + [CH2]C(F)(F)F | 353

substituent: molecule | product | bond dissociation enthalpy (kJ/mol)
cyclopropyl: NCNC(=O)CC1CC1 | [NH]CN + O=[C]CC1CC1 | 407
isopropenyl: C=C(C)CC(=O)NCN | C=C(C)C[C]=O + [NH]CN | 409
acetoxy: CC(=O)OCC(=O)NCN | CC(=O)OC[C]=O + [NH]CN | 411
phenyl: NCNC(=O)Cc1ccccc1 | [NH]CN + O=[C]Cc1ccccc1 | 412
4-aminophenyl: NCNC(=O)Cc1ccc(N)cc1 | [NH]CN + Nc1ccc(C[C]=O)cc1 | 412
chloro: NCNC(=O)CCl | [NH]CN + O=[C]CCl | 414
dimethoxyphosphoryloxy: COP(=O)(OC)OCC(=O)NCN | COP(=O)(OC)OC[C]=O + [NH]CN | 420
fluoro: NCNC(=O)CF | [NH]CN + O=[C]CF | 420

Proton affinity

substituent: molecule | product | proton affinity (kJ/mol)
bromo: C=CN1CCC(Br)CC1 | C=C[NH+]1CCC(Br)CC1 | 925
formyl: C=CN1CCC(C=O)CC1 | C=C[NH+]1CCC(C=O)CC1 | 933
acetamido: C=CN1CCC(NC(C)=O)CC1 | C=C[NH+]1CCC(NC(C)=O)CC1 | 940
phenyl: C=CN1CCC(c2ccccc2)CC1 | C=C[NH+]1CCC(c2ccccc2)CC1 | 941
cyclopropyl: C=CN1CCC(C2CC2)CC1 | C=C[NH+]1CCC(C2CC2)CC1 | 944
benzyl: C=CN1CCC(Cc2ccccc2)CC1 | C=C[NH+]1CCC(Cc2ccccc2)CC1 | 945
tert-butyl: C=CN1CCC(C(C)(C)C)CC1 | C=C[NH+]1CCC(C(C)(C)C)CC1 | 947
dimethylamino: C=CN1CCC(N(C)C)CC1 | C=C[NH+]1CCC(N(C)C)CC1 | 954